Calculated geometry and vibrations (isolated molecules, Å, at the energy minimum)

**O=C(CC(=O)C(F)(F)F)C(F)F, C5H3F5O2**

Vibrational wavenumbers, cm⁻¹: 19, 29, 40, 75, 130, 168, 206, 225, 240, 358, 418, 432, 507, 537, 559, 600, 618, 653, 746, 806, 870, 955, 1080, 1113, 1141, 1182, 1198, 1210, 1269, 1341, 1373, 1380, 1392, 1458, 1797, 1829, 3070, 3127, 3138
Zero-point energy: 2.311 eV
Entropy at 298.15 K (vibrations below 60 cm^-1 counted as 60): 453.0 J/(mol K)
Rotational constants (GHz): 1.771, 0.509, 0.480

15
O=C(CC(=O)C(F)(F)F)C(F)F C5H3F5O2
O -1.41 1.23 0.10
C -0.82 0.49 -0.64
C -0.01 -0.71 -0.19
C 0.02 -0.78 1.32
O -0.76 -1.41 1.98
C 1.17 -0.01 2.00
F 2.32 -0.68 1.79
F 1.31 1.20 1.46
F 0.99 0.12 3.29
C -0.87 0.71 -2.15
F 0.39 0.88 -2.61
F -1.38 -0.39 -2.74
H 0.99 -0.64 -0.61
H -0.48 -1.61 -0.57
H -1.48 1.58 -2.41

**OC[C@H]1CCC=C[C@H]1Cc1ccccc1, C14H18O**

Vibrational wavenumbers, cm⁻¹: 38, 64, 71, 130, 144, 168, 216, 237, 252, 299, 333, 352, 383, 413, 432, 472, 513, 525, 555, 595, 628, 700, 714, 740, 749, 809, 831, 863, 883, 899, 932, 938, 967, 990, 991, 995, 1007, 1018, 1021, 1050, 1068, 1078, 1090, 1110, 1114, 1147, 1170, 1174, 1194, 1201, 1219, 1231, 1249, 1273, 1293, 1310, 1330, 1347, 1353, 1375, 1381, 1388, 1392, 1412, 1419, 1429, 1480, 1484, 1488, 1499, 1512, 1532, 1630, 1652, 1703, 3009, 3017, 3020, 3028, 3028, 3032, 3062, 3071, 3078, 3083, 3139, 3166, 3170, 3171, 3188, 3197, 3209, 3802
Zero-point energy: 7.880 eV
Entropy at 298.15 K (vibrations below 60 cm^-1 counted as 60): 478.3 J/(mol K)
Rotational constants (GHz): 1.314, 0.366, 0.336

33
OC[C@H]1CCC=C[C@H]1Cc1ccccc1 C14H18O
O 0.48 1.95 -1.28
C -0.65 1.72 -0.47
C -0.31 1.33 0.96
C -1.57 1.23 1.81
C -1.22 1.13 3.29
C -0.10 0.16 3.52
C 0.67 -0.33 2.54
C 0.53 0.04 1.09
C 0.00 -1.18 0.31
C 0.37 -1.22 -1.15
C -0.61 -1.30 -2.15
C -0.27 -1.34 -3.49
C 1.07 -1.31 -3.87
C 2.06 -1.24 -2.89
C 1.71 -1.21 -1.55
H 0.81 1.10 -1.59
H -1.31 0.98 -0.92
H -1.20 2.66 -0.44
H 0.31 2.14 1.37
H -2.21 2.09 1.63
H -2.14 0.34 1.51
H -2.09 0.83 3.87
H -0.92 2.11 3.66
H 0.08 -0.16 4.54
H 1.44 -1.05 2.79
H 1.53 0.26 0.71
H -1.08 -1.24 0.42
H 0.41 -2.08 0.78
H -1.66 -1.32 -1.86
H -1.04 -1.39 -4.25
H 1.34 -1.33 -4.92
H 3.10 -1.23 -3.18
H 2.48 -1.16 -0.80

**Clc1ccc(-c2cccc(C3CCC3)c2)cc1, C16H15Cl**

Vibrational wavenumbers, cm⁻¹: 34, 43, 56, 73, 106, 129, 171, 220, 261, 282, 311, 336, 358, 410, 417, 471, 485, 520, 548, 616, 642, 651, 679, 716, 730, 744, 786, 808, 810, 842, 849, 908, 909, 926, 938, 939, 956, 968, 984, 994, 1014, 1025, 1035, 1042, 1069, 1102, 1121, 1123, 1140, 1188, 1199, 1205, 1219, 1246, 1254, 1261, 1269, 1284, 1286, 1301, 1319, 1331, 1348, 1392, 1424, 1471, 1484, 1492, 1512, 1522, 1540, 1611, 1633, 1645, 1655, 3056, 3060, 3064, 3069, 3116, 3121, 3135, 3168, 3172, 3183, 3188, 3189, 3200, 3212, 3213
Zero-point energy: 7.162 eV
Entropy at 298.15 K (vibrations below 60 cm^-1 counted as 60): 507.1 J/(mol K)
Rotational constants (GHz): 0.866, 0.182, 0.157

32
Clc1ccc(-c2cccc(C3CCC3)c2)cc1 C16H15Cl
Cl 0.28 0.70 -6.39
C 0.51 0.37 -4.70
C 0.11 1.31 -3.76
C 0.29 1.04 -2.41
C 0.88 -0.15 -1.99
C 1.07 -0.43 -0.55
C 2.23 -1.06 -0.09
C 2.40 -1.31 1.26
C 1.42 -0.94 2.17
C 0.25 -0.31 1.74
C -0.82 0.07 2.72
C -2.26 -0.47 2.53
C -2.79 0.88 3.06
C -1.42 1.50 2.69
C 0.10 -0.06 0.38
C 1.28 -1.08 -2.96
C 1.10 -0.82 -4.31
H -0.34 2.24 -4.09
H 0.00 1.78 -1.68
H 3.01 -1.33 -0.79
H 3.31 -1.79 1.61
H 1.56 -1.13 3.23
H -0.48 -0.15 3.73
H -2.48 -0.59 1.47
H -2.52 -1.38 3.06
H -2.92 0.85 4.14
H -3.68 1.30 2.60
H -1.44 1.89 1.67
H -0.99 2.25 3.35
H -0.81 0.40 0.02
H 1.72 -2.02 -2.65
H 1.40 -1.54 -5.06

**FC(F)(F)NC[C@]1(F)CCC[C@@H]2SCCC[C@H]2C1, C12H19F4NS**

Vibrational wavenumbers, cm⁻¹: 25, 33, 51, 69, 99, 116, 142, 157, 188, 245, 256, 274, 293, 318, 332, 342, 366, 384, 406, 422, 445, 469, 483, 502, 562, 574, 591, 614, 692, 707, 750, 756, 773, 818, 841, 855, 879, 896, 902, 927, 935, 944, 983, 1010, 1037, 1059, 1077, 1087, 1101, 1108, 1123, 1132, 1144, 1149, 1172, 1186, 1215, 1220, 1237, 1252, 1261, 1276, 1292, 1295, 1319, 1326, 1329, 1345, 1355, 1376, 1382, 1390, 1392, 1396, 1402, 1421, 1423, 1471, 1476, 1484, 1490, 1495, 1496, 1506, 1511, 1518, 3000, 3001, 3015, 3020, 3028, 3030, 3037, 3038, 3042, 3045, 3063, 3074, 3080, 3082, 3087, 3106, 3106, 3110, 3561
Zero-point energy: 8.411 eV
Entropy at 298.15 K (vibrations below 60 cm^-1 counted as 60): 552.2 J/(mol K)
Rotational constants (GHz): 0.679, 0.175, 0.161

37
FC(F)(F)NC[C@]1(F)CCC[C@@H]2SCCC[C@H]2C1 C12H19F4NS
F 2.85 -1.08 3.43
C 2.06 -0.23 4.09
F 1.89 -0.67 5.33
F 2.77 0.92 4.19
N 0.83 -0.09 3.46
C 0.88 0.50 2.12
C -0.50 0.44 1.48
F -1.33 1.24 2.30
C -1.09 -0.96 1.48
C -2.24 -1.16 0.50
C -1.77 -1.54 -0.91
C -1.08 -0.46 -1.74
S -0.53 -1.36 -3.23
C 0.29 -0.02 -4.12
C 1.36 0.63 -3.27
C 0.77 1.26 -2.01
C 0.06 0.29 -1.05
C -0.48 1.12 0.12
H 0.19 0.41 4.06
H 1.58 -0.08 1.52
H 1.21 1.54 2.15
H -1.41 -1.16 2.50
H -0.29 -1.67 1.26
H -2.86 -1.98 0.86
H -2.89 -0.28 0.48
H -2.63 -1.90 -1.48
H -1.09 -2.39 -0.81
H -1.82 0.28 -2.06
H 0.70 -0.48 -5.01
H -0.46 0.71 -4.43
H 2.10 -0.12 -2.99
H 1.87 1.40 -3.85
H 1.56 1.77 -1.46
H 0.05 2.04 -2.31
H 0.80 -0.44 -0.70
H 0.11 2.04 0.22
H -1.50 1.44 -0.10